Conformers (calculated, isolated molecules, atoms numbered as in the SMILES, hydrogens last, ±0.4 kJ/mol):

Cn1ccc(N(CC(=O)O)[C@H](CO)[N+](=O)[O-])n1:

{"conformer": "1", "shape": "C4-C5-N6-C7 165°; C5-N6-C7-C8 87°; N6-C7-C8-O9 25°; C7-C8-O10-H25 -177°; C5-N6-C11-C12 -145°; hydrogen bond O13-H···O9 1.91 Å", "energy_above_the_lowest_kj_per_mol": 0.00}
{"conformer": "2", "shape": "C4-C5-N6-C7 155°; C5-N6-C7-C8 94°; N6-C7-C8-O9 105°; C7-C8-O10-H25 5°; C5-N6-C11-C12 -144°; hydrogen bond O10-H···N17 1.87 Å; hydrogen bond O13-H···O9 1.93 Å", "energy_above_the_lowest_kj_per_mol": 0.96}
{"conformer": "3", "shape": "C4-C5-N6-C7 -26°; C5-N6-C7-C8 100°; N6-C7-C8-O9 22°; C7-C8-O10-H25 -177°; C5-N6-C11-C12 -155°; hydrogen bond O13-H···O9 1.95 Å", "energy_above_the_lowest_kj_per_mol": 1.74}
{"conformer": "4", "shape": "C4-C5-N6-C7 -17°; C5-N6-C7-C8 91°; N6-C7-C8-O9 17°; C7-C8-O10-H25 -176°; C5-N6-C11-C12 -153°", "energy_above_the_lowest_kj_per_mol": 10.21}
{"conformer": "5", "shape": "C4-C5-N6-C7 -19°; C5-N6-C7-C8 81°; N6-C7-C8-O9 -137°; C7-C8-O10-H25 1°; C5-N6-C11-C12 -156°; hydrogen bond O10-H···O13 1.90 Å", "energy_above_the_lowest_kj_per_mol": 14.64}

Cn1ccc(NC(=O)Nc2ccc3c(c2C(F)(F)F)N(CN)C3)c1:

{"conformer": "1", "shape": "C4-C5-N6-C7 89°; C5-N6-C7-O8 -172°; N6-C7-N9-C10 176°; C7-N9-C10-C11 16°; C14-C15-C16-F17 -117°", "energy_above_the_lowest_kj_per_mol": 0.00}
{"conformer": "2", "shape": "C4-C5-N6-C7 -87°; C5-N6-C7-O8 169°; N6-C7-N9-C10 -180°; C7-N9-C10-C11 16°; C14-C15-C16-F17 -111°", "energy_above_the_lowest_kj_per_mol": 2.66}
{"conformer": "3", "shape": "C4-C5-N6-C7 -87°; C5-N6-C7-O8 168°; N6-C7-N9-C10 179°; C7-N9-C10-C11 13°; C14-C15-C16-F17 0°", "energy_above_the_lowest_kj_per_mol": 2.96}
{"conformer": "4", "shape": "C4-C5-N6-C7 -178°; C5-N6-C7-O8 -1°; N6-C7-N9-C10 -174°; C7-N9-C10-C11 -32°; C14-C15-C16-F17 -128°", "energy_above_the_lowest_kj_per_mol": 12.07}
{"conformer": "5", "shape": "C4-C5-N6-C7 -178°; C5-N6-C7-O8 -1°; N6-C7-N9-C10 176°; C7-N9-C10-C11 -119°; C14-C15-C16-F17 -162°", "energy_above_the_lowest_kj_per_mol": 18.22}

Cn1ccc(NC(=O)c2ccccn2)n1:

{"conformer": "1", "shape": "C4-C5-N6-C7 0°; C5-N6-C7-O8 0°; N6-C7-C9-C10 -180°", "energy_above_the_lowest_kj_per_mol": 0.00}
{"conformer": "2", "shape": "C4-C5-N6-C7 -179°; C5-N6-C7-O8 0°; N6-C7-C9-C10 180°; hydrogen bond N6-H···N14 2.11 Å", "energy_above_the_lowest_kj_per_mol": 24.84}